Relaxed molecules, calculated positions (Å). Atoms in the order of the SMILES, hydrogens last

**C#C/N=C/C=C\C**

Double bonds: N3=C4, C5=C6
Triple bond: C1#C2

Angles: C1–C2–N3 175°, C2–N3–C4 118°, N3–C4–C5 120°, C4–C5–C6 125°, C5–C6–C7 128°

N3=C4 E: C2 and C5 on opposite sides
C5=C6 Z: C4 and C7 on the same side

C1: at (-3.57, 1.62, -0.61)
C2: at (-2.39, 1.60, -0.38)
N3: at (-1.07, 1.69, -0.11)
C4: at (-0.39, 0.60, -0.04)
C5: at (1.03, 0.66, 0.25)
C6: at (1.84, -0.40, 0.34)
C7: at (1.48, -1.84, 0.18)
H8: at (-4.61, 1.63, -0.82)
H9: at (-0.86, -0.36, -0.19)
H10: at (1.43, 1.66, 0.39)
H11: at (2.89, -0.20, 0.56)
H12: at (1.72, -2.39, 1.09)
H13: at (2.07, -2.29, -0.62)
H14: at (0.43, -2.00, -0.04)

**CC(=O)Cc1cncs1**

Double bond: C2=O3
Aromatic bonds: C5:C6, C5:S9, C6:N7, N7:C8, C8:S9

Angles: C1–C2–O3 122°, C1–C2–C4 117°, O3–C2–C4 121°, C2–C4–C5 113°, C4–C5–C6 128°, C4–C5–S9 123°, C6–C5–S9 109°, C5–C6–N7 117°, C6–N7–C8 110°, N7–C8–S9 115°, C5–S9–C8 90°

C1: at (-0.12, 1.80, -1.19)
C2: at (0.14, 0.45, -1.79)
O3: at (0.78, 0.31, -2.81)
C4: at (-0.44, -0.76, -1.06)
C5: at (-0.01, -0.83, 0.37)
C6: at (-0.77, -0.65, 1.49)
N7: at (-0.12, -0.74, 2.69)
C8: at (1.15, -0.98, 2.49)
S9: at (1.61, -1.12, 0.84)
H10: at (0.32, 1.86, -0.20)
H11: at (0.29, 2.58, -1.83)
H12: at (-1.20, 1.95, -1.06)
H13: at (-1.53, -0.68, -1.09)
H14: at (-0.14, -1.65, -1.62)
H15: at (-1.83, -0.46, 1.48)
H16: at (1.87, -1.09, 3.28)

**Cc1cccc([Si](C)(C)C)c1**

Aromatic bonds: C2:C3, C2:C11, C3:C4, C4:C5, C5:C6, C6:C11

Angles: C1–C2–C3 120°, C1–C2–C11 121°, C3–C2–C11 119°, C2–C3–C4 120°, C3–C4–C5 120°, C4–C5–C6 121°, C5–C6–Si7 121°, C5–C6–C11 117°, Si7–C6–C11 122°, C6–Si7–C8 109°, C6–Si7–C9 110°, C6–Si7–C10 109°, C8–Si7–C9 110°, C8–Si7–C10 109°, C9–Si7–C10 110°, C2–C11–C6 122°

C1: at (1.55, -3.44, 0.32)
C2: at (1.48, -1.94, 0.49)
C3: at (2.50, -1.26, 1.14)
C4: at (2.42, 0.12, 1.32)
C5: at (1.33, 0.83, 0.84)
C6: at (0.28, 0.17, 0.17)
Si7: at (-1.19, 1.13, -0.47)
C8: at (-0.60, 2.40, -1.70)
C9: at (-2.40, -0.04, -1.28)
C10: at (-2.01, 2.00, 0.97)
C11: at (0.39, -1.22, 0.01)
H12: at (1.04, -3.94, 1.14)
H13: at (1.06, -3.75, -0.61)
H14: at (2.58, -3.79, 0.30)
H15: at (3.36, -1.80, 1.51)
H16: at (3.22, 0.65, 1.82)
H17: at (1.28, 1.90, 0.98)
H18: at (-1.43, 2.99, -2.09)
H19: at (0.12, 3.09, -1.25)
H20: at (-0.10, 1.92, -2.55)
H21: at (-2.75, -0.79, -0.58)
H22: at (-3.27, 0.51, -1.65)
H23: at (-1.95, -0.55, -2.13)
H24: at (-2.87, 2.59, 0.63)
H25: at (-1.32, 2.68, 1.46)
H26: at (-2.36, 1.29, 1.71)
H27: at (-0.40, -1.76, -0.51)

**O=C(O)[C@@H](CF)c1ccc(Cl)cc1**

Double bond: O1=C2
Aromatic bonds: C7:C8, C7:C13, C8:C9, C9:C10, C10:C12, C12:C13

Angles: O1–C2–O3 124°, O1–C2–C4 124°, O3–C2–C4 112°, C2–C4–C5 110°, C2–C4–C7 110°, C5–C4–C7 110°, C4–C5–F6 109°, C4–C7–C8 120°, C4–C7–C13 120°, C8–C7–C13 120°, C7–C8–C9 121°, C8–C9–C10 119°, C9–C10–Cl11 119°, C9–C10–C12 121°, Cl11–C10–C12 119°, C10–C12–C13 119°, C7–C13–C12 120°

C4 [C@@H]: H15, C5, C7 clockwise seen from C2

O1: at (0.91, -0.92, 2.59)
C2: at (-0.09, -0.35, 2.25)
O3: at (-1.31, -0.64, 2.73)
C4: at (-0.14, 0.73, 1.19)
C5: at (1.06, 1.64, 1.31)
F6: at (1.00, 2.31, 2.53)
C7: at (-0.18, 0.10, -0.19)
C8: at (-1.16, 0.48, -1.10)
C9: at (-1.19, -0.07, -2.38)
C10: at (-0.22, -0.99, -2.74)
Cl11: at (-0.24, -1.67, -4.33)
C12: at (0.77, -1.38, -1.85)
C13: at (0.79, -0.83, -0.57)
H14: at (-1.19, -1.35, 3.36)
H15: at (-1.05, 1.31, 1.34)
H16: at (1.98, 1.07, 1.29)
H17: at (1.06, 2.38, 0.52)
H18: at (-1.91, 1.20, -0.82)
H19: at (-1.95, 0.22, -3.09)
H20: at (1.51, -2.11, -2.15)
H21: at (1.54, -1.15, 0.13)